# Conformers of Cc1cccc2ccc(C(C)(C)C)cc12 (calculated, isolated molecules, atoms numbered as in the SMILES, hydrogens last, ±0.4 kJ/mol)

| conformer | shape | ΔE (kJ/mol) |
| --- | --- | --- |
| 1 | C8-C9-C10-C11 -180° | 0.00 |
| 2 | C8-C9-C10-C11 0° | 3.59 |